## Conformers, computed (gas phase, atoms numbered as in the SMILES, hydrogens last, from a machine-learned potential, ±0.1 kcal/mol)

### C=C[C@H](CC(C)=O)OC/C=C\c1ccco1

conformer: shape | energy above the lowest (kcal/mol)
1: C1-C2-C3-C4 -119°; C2-C3-C4-C5 -175°; C3-C4-C5-C6 -54°; C2-C3-O8-C9 -66°; C3-O8-C9-C10 -64° | 0.00
2: C1-C2-C3-C4 -118°; C2-C3-C4-C5 179°; C3-C4-C5-C6 109°; C2-C3-O8-C9 -70°; C3-O8-C9-C10 -174° | 0.45
3: C1-C2-C3-C4 -108°; C2-C3-C4-C5 75°; C3-C4-C5-C6 -161°; C2-C3-O8-C9 -68°; C3-O8-C9-C10 -177° | 1.13
4: C1-C2-C3-C4 -110°; C2-C3-C4-C5 177°; C3-C4-C5-C6 112°; C2-C3-O8-C9 -80°; C3-O8-C9-C10 86° | 1.31
5: C1-C2-C3-C4 105°; C2-C3-C4-C5 66°; C3-C4-C5-C6 -168°; C2-C3-O8-C9 -78°; C3-O8-C9-C10 -73° | 1.55

### C=C[C@H](CC)OC/C=C/B(O)O

1: C1-C2-C3-C4 -116°; C2-C3-C4-C5 177°; C2-C3-O6-C7 -71°; C3-O6-C7-C8 -179°; O6-C7-C8-C9 -1° | 0.00
2: C1-C2-C3-C4 -119°; C2-C3-C4-C5 177°; C2-C3-O6-C7 -69°; C3-O6-C7-C8 -82°; O6-C7-C8-C9 -7° | 0.14
3: C1-C2-C3-C4 -119°; C2-C3-C4-C5 177°; C2-C3-O6-C7 -71°; C3-O6-C7-C8 -179°; O6-C7-C8-C9 -1° | 0.88

### C=C[C@H](CC)OC/C=C/C(=C)C

1: C1-C2-C3-C4 -120°; C2-C3-C4-C5 176°; C2-C3-O6-C7 -70°; C3-O6-C7-C8 -69°; O6-C7-C8-C9 121° | 0.00
2: C1-C2-C3-C4 -119°; C2-C3-C4-C5 66°; C2-C3-O6-C7 -67°; C3-O6-C7-C8 -68°; O6-C7-C8-C9 120° | 0.22
3: C1-C2-C3-C4 -118°; C2-C3-C4-C5 177°; C2-C3-O6-C7 -73°; C3-O6-C7-C8 177°; O6-C7-C8-C9 120° | 0.90
4: C1-C2-C3-C4 -119°; C2-C3-C4-C5 64°; C2-C3-O6-C7 -70°; C3-O6-C7-C8 179°; O6-C7-C8-C9 -1° | 0.92
5: C1-C2-C3-C4 -114°; C2-C3-C4-C5 -61°; C2-C3-O6-C7 -72°; C3-O6-C7-C8 177°; O6-C7-C8-C9 -4° | 1.51

### C=C[C@H](CC)OC/C=C\C(=C)C

1: C1-C2-C3-C4 -119°; C2-C3-C4-C5 64°; C2-C3-O6-C7 -69°; C3-O6-C7-C8 -179°; O6-C7-C8-C9 -147° | 0.00
2: C1-C2-C3-C4 -115°; C2-C3-C4-C5 -61°; C2-C3-O6-C7 -68°; C3-O6-C7-C8 -70°; O6-C7-C8-C9 136° | 0.31
3: C1-C2-C3-C4 -120°; C2-C3-C4-C5 177°; C2-C3-O6-C7 -68°; C3-O6-C7-C8 -171°; O6-C7-C8-C9 -90° | 0.37
4: C1-C2-C3-C4 -119°; C2-C3-C4-C5 64°; C2-C3-O6-C7 -70°; C3-O6-C7-C8 178°; O6-C7-C8-C9 -166° | 0.40
5: C1-C2-C3-C4 -119°; C2-C3-C4-C5 176°; C2-C3-O6-C7 -73°; C3-O6-C7-C8 176°; O6-C7-C8-C9 135° | 0.70